Conformers of C#CC[C@H](C=C)C[C@H](C=C)c1ccc(F)cc1, calculated (isolated molecules, atoms numbered as in the SMILES, hydrogens last, ±0.1 kcal/mol)

| conformer | shape | relative energy (kcal/mol) |
| --- | --- | --- |
| 1 | C2-C3-C4-C5 -64°; C3-C4-C5-C6 119°; C3-C4-C7-C8 -177°; C4-C7-C8-C9 -174°; C7-C8-C9-C10 -129° | 0.00 |
| 2 | C2-C3-C4-C5 69°; C3-C4-C5-C6 122°; C3-C4-C7-C8 -55°; C4-C7-C8-C9 -57°; C7-C8-C9-C10 122° | 0.30 |
| 3 | C2-C3-C4-C5 -170°; C3-C4-C5-C6 -110°; C3-C4-C7-C8 -167°; C4-C7-C8-C9 -178°; C7-C8-C9-C10 115° | 0.64 |
| 4 | C2-C3-C4-C5 -59°; C3-C4-C5-C6 -111°; C3-C4-C7-C8 -167°; C4-C7-C8-C9 -177°; C7-C8-C9-C10 115° | 1.30 |
| 5 | C2-C3-C4-C5 -61°; C3-C4-C5-C6 118°; C3-C4-C7-C8 -63°; C4-C7-C8-C9 -58°; C7-C8-C9-C10 119° | 1.75 |